Bonds broken and formed (computed, gas phase, 298.15 K, bond dissociation enthalpies in kJ/mol, ±2 kJ/mol):

NC(=O)CCCBr + N -> NCBr + CCC(N)=O
Broken: C-C in NC(=O)CCCBr 382, N-H in N 449
Formed: C-N in NCBr 377, C-H in CCC(N)=O 425
ΔH = 831 - 802 = 29 kJ/mol

CCC1CCN(Cc2ccccc2)CC1 + CCl -> C + CCC1CCN(Cc2ccccc2)CC1Cl
Broken: H-C in CCC1CCN(Cc2ccccc2)CC1 420, C-Cl in CCl 350
Formed: H-C in C 438, C-Cl in CCC1CCN(Cc2ccccc2)CC1Cl 358
ΔH = 770 - 796 = -26 kJ/mol

O=C(CBr)CC(O)S + Cl -> O=C(Cl)CBr + CC(O)S
Broken: C-C in O=C(CBr)CC(O)S 347, Cl-H in Cl 431
Formed: C-Cl in O=C(Cl)CBr 338, C-H in CC(O)S 425
ΔH = 778 - 763 = 15 kJ/mol